Electron affinities of radicals (calculated, isolated molecules, 298.15 K, ±0.02 eV)

radical	anion	electron affinity (eV)
[O]N=CC1CCSCC1	[O-]N=CC1CCSCC1	1.696